A distorted molecule: calculated positions (pm), displacements from the relaxed shape (pm), forces (nN, ±0.014) and work on the way back, half of force times distance (zJ); atoms in the order of the SMILES, hydrogens last

C#C[C@@H](C=C)OC(=O)CCc1ccccc1:

{"atoms": ["C", "C", "C", "C", "C", "O", "C", "O", "C", "C", "C", "C", "C", "C", "C", "C", "H", "H", "H", "H", "H", "H", "H", "H", "H", "H", "H", "H", "H", "H"],
 "positions": [[-383.7, 329.3, -101.0], [-276.0, 271.4, -107.5], [-143.3, 207.9, -107.2], [-57.1, 263.6, 1.9], [0.5, 192.1, 97.6], [-165.5, 68.0, -84.7], [-81.5, -14.3, -162.8], [3.0, 25.5, -233.9], [-108.2, -157.9, -126.3], [26.9, -236.9, -104.0], [100.5, -176.3, 7.3], [68.8, -213.0, 141.0], [131.5, -161.1, 251.9], [242.0, -71.2, 231.3], [279.0, -38.9, 98.2], [208.7, -89.7, -9.7], [-478.5, 374.9, -101.9], [-99.4, 219.5, -206.1], [-40.2, 369.1, -8.1], [65.6, 236.1, 170.0], [-14.4, 84.3, 103.1], [-159.6, -202.0, -211.4], [-169.3, -167.3, -39.0], [0.4, -341.5, -95.3], [84.6, -222.3, -195.0], [-15.4, -283.0, 153.8], [98.0, -184.4, 346.5], [291.3, -27.0, 311.2], [359.4, 27.4, 79.6], [238.4, -63.2, -110.5]],
 "displacements": [[0.1, 2.8, 0.4], [1.3, 1.1, -4.2], [2.5, 1.7, -1.6], [-1.4, 1.5, 0.6], [-1.4, 2.2, 0.6], [-0.1, 2.8, 3.1], [1.0, 0.4, -4.6], [2.6, 0.1, 1.7], [-0.5, 2.0, 1.0], [2.6, -2.2, 3.4], [-1.5, 3.9, -2.2], [4.2, -1.3, 0.8], [-1.2, -3.2, 3.2], [2.2, 0.5, 3.5], [1.0, 0.7, 0.1], [-0.6, 3.7, 0.6], [-0.4, -0.4, -1.9], [0.1, -2.5, -2.9], [-0.7, 0.2, -2.8], [-0.9, -1.0, 0.5], [-1.3, 1.0, -2.5], [2.9, 0.0, 0.4], [1.6, 0.0, 0.0], [-1.9, -1.2, -3.8], [0.9, 4.1, 3.3], [3.0, -3.6, -3.3], [-4.5, -0.7, -2.9], [-1.8, 2.8, -0.9], [-1.4, -0.2, -1.4], [0.5, 3.8, 0.7]],
 "forces": [[3.114, -1.772, -0.362], [-2.318, 1.606, 0.338], [-1.387, -0.562, 0.511], [0.465, 0.199, -0.502], [-0.427, -1.119, -0.494], [1.479, -1.238, -2.183], [-2.983, -0.298, 4.869], [1.78, 1.098, -2.327], [1.644, -1.15, -1.226], [-2.077, 2.086, -2.37], [1.763, -0.831, 3.614], [-1.814, -0.579, -1.607], [3.523, 2.885, -3.407], [-2.902, -2.067, -3.672], [-1.433, -0.925, 2.526], [-0.615, -0.565, -0.886], [-0.547, 0.322, 0.07], [0.441, 0.246, 0.09], [0.121, 0.631, 0.239], [0.294, 0.439, 0.438], [0.05, 0.476, 0.101], [-0.257, -0.187, -0.029], [-0.713, 0.333, 0.662], [0.344, -0.25, 0.588], [0.096, -0.38, -0.232], [0.754, 0.55, 0.09], [-0.793, -0.819, 3.02], [1.33, 0.967, 2.145], [1.077, 0.812, -0.043], [-0.005, 0.095, 0.041]],
 "work": [[2.0], [1.0], [3.0], [0.0], [1.0], [5.0], [13.0], [0.0], [2.0], [9.0], [7.0], [4.0], [12.0], [10.0], [1.0], [1.0], [0.0], [0.0], [0.0], [0.0], [0.0], [0.0], [1.0], [1.0], [1.0], [0.0], [2.0], [1.0], [1.0], [0.0]]}

Sum of the work: 80 zJ. Energy above the relaxed shape: 80 zJ